# Calculated tautomeric equilibria (isolated molecules, 298.15 K, machine-learned potential, ±1.7 kJ/mol)

tautomer A	tautomer B	ΔH (A to B) (kJ/mol)	ΔG (A to B) (kJ/mol)	B at equilibrium (%)
C#CCC=C(O)N=[N+]=[N-]	C#CCCC(=O)N=[N+]=[N-]	-80.3	-82.5	>99